Bonds broken and formed (calculated, isolated molecules, 298.15 K, bond dissociation enthalpies in kJ/mol, from a machine-learned potential, ±1.8 kJ/mol)

O=C=CC=CBr + Br (hydrogen bromide) → BrBr (bromine) + C=CC=C=O: ΔH 48 kJ/mol
  broken: Br-C in O=C=CC=CBr 345, Br-H in Br (hydrogen bromide) 365
  formed: Br-Br in BrBr (bromine) 192, C-H in C=CC=C=O 470